Calculated positions (Å), a relaxed molecule. Atoms in the order of the SMILES, hydrogens last

atom,x (Å),y (Å),z (Å)
N1,1.177,2.047,1.689
C2,0.082,1.677,1.718
C3,-1.288,1.159,1.702
C4,-1.368,-0.150,0.952
C5,-2.624,-0.470,0.196
C6,-1.358,-0.127,-0.550
C7,-0.669,-1.177,-1.346
C8,0.625,-1.507,-1.260
C9,1.644,-0.866,-0.367
C10,2.260,0.372,-1.020
O11,3.265,0.955,-0.220
H12,-1.922,1.906,1.222
H13,-1.633,1.051,2.730
H14,-0.863,-0.982,1.424
H15,-2.941,-1.502,0.178
H16,-3.423,0.257,0.209
H17,-1.346,0.866,-0.986
H18,-1.281,-1.693,-2.078
H19,0.986,-2.277,-1.933
H20,1.200,-0.563,0.580
H21,2.447,-1.568,-0.142
H22,2.733,0.097,-1.962
H23,1.468,1.092,-1.248
H24,2.830,1.405,0.513

SMILES: N#CC[C@H]1C[C@@H]1/C=C\CCO